Calculated conformers of NC(=O)c1conn1 (gas phase, atoms numbered as in the SMILES, hydrogens last, ±0.1 kcal/mol):

conformer: shape | energy above the lowest (kcal/mol)
1: H9-N1-C2-O3 0°; N1-C2-C4-C5 180° | 0.00
2: H9-N1-C2-O3 156°; N1-C2-C4-C5 -23° | 6.15

11
NC(=O)c1conn1 conformer 1, 0.00 kcal/mol
N 0.5961 -0.6452 1.8050
C 0.2720 0.4207 1.0412
O 0.2808 1.5751 1.4231
C -0.1103 0.0796 -0.3456
C -0.4882 0.8989 -1.3553
O -0.7397 0.1666 -2.4310
N -0.4983 -1.1969 -2.0511
N -0.1405 -1.2011 -0.8514
H 0.8651 -0.4870 2.7578
H 0.5709 -1.5748 1.4290
H -0.6079 1.9641 -1.4216

11
NC(=O)c1conn1 conformer 2, 6.15 kcal/mol
N -0.8787 1.4220 -0.8830
C -1.1228 0.1386 -0.4742
O -2.1477 -0.4555 -0.7156
C 0.0112 -0.5008 0.2372
C 1.3442 -0.2483 0.2256
O 1.9715 -1.1282 0.9884
N 0.9228 -1.9935 1.5137
N -0.1637 -1.6011 1.0530
H -0.2152 1.9819 -0.3799
H -1.6672 1.9024 -1.2808
H 1.9455 0.4825 -0.2845